Enthalpies of isomers, computed (isolated molecules, 298.15 K)

C4H8BrNO3 (±0.4 kcal/mol):

isomer,enthalpy above the lowest of these (kcal/mol)
CO[C@@H](N)C(=O)OCBr,31.9
NCCOC(=O)[C@@H](O)Br,20.9
CC(=O)NCC(O)(O)Br,0.1
O=[N+]([O-])[C@@H](Br)CCCO,87.9
COCOC(=O)[C@@H](N)Br,26.6
CC(=O)NC(O)(O)CBr,0.0
O=[N+]([O-])OCCCCBr,108.7
N[C@@H](CO)C(=O)OCBr,22.7
COCOC(=O)NCBr,20.6
N[C@@H](Br)C(=O)OCCO,18.4
O=C(NCCO)OCBr,15.1
COCC[C@@H](Br)[N+](=O)[O-],97.2

C8H15NO2Si (±0.5 kcal/mol):

isomer,enthalpy above the lowest of these (kcal/mol)
CC(C)(C)[C@@H]1C(=O)NC(=O)[C@H]1[SiH3],10.8
C[Si](C)(C)[C@@H]1NC(=O)[C@H]1[C@H]1CO1,48.2
C[Si](C)(C)c1cc(CCO)on1,43.2
C[Si](C)(C)[C@@H]1C(=O)N[C@H]1[C@H]1CO1,42.4
CC(=O)OC[C@@H](C#N)[Si](C)(C)C,5.5
C[Si](C)(C)C[C@@H](C#N)CC(=O)O,0.0
C#CCN[C@@H](C(=O)O)[Si](C)(C)C,44.7

C13H10ClN3O2S (±0.3 kcal/mol):

isomer,enthalpy above the lowest of these (kcal/mol)
C/C=C(/C#N)[C@@]1(Cl)c2nsnc2[C@H]1C#CC(=O)OCC,3.3
C/C=C(\C#N)[C@@]1(Cl)c2nsnc2[C@@H]1C#CC(=O)OCC,1.4
C/C=C(/C#N)[C@@]1(Cl)c2nsnc2[C@@H]1C#CC(=O)OCC,4.0
C/C=C(\C#N)[C@@]1(Cl)c2nsnc2[C@H]1C#CC(=O)OCC,0.0

C11H12O3 (±0.2 kcal/mol):

isomer,enthalpy above the lowest of these (kcal/mol)
COc1ccc(/C=C(/O)CC=O)cc1,1.8
COc1ccc(/C=C(\O)CC=O)cc1,0.0

C13H20FN5O3 (±0.9 kcal/mol):

isomer,enthalpy above the lowest of these (kcal/mol)
O=C(Oc1cnc[nH]1)[C@@]1(CO[C@@H]2CCCN2)C[C@@H](F)NCN1,0.0
CN(C)c1cn(C(=O)N[C@@]2(C(C)(C)/C=N/O)[C@@H](O)[C@@H]2F)cn1,49.1

C14H20N2O3 (±0.8 kcal/mol):

isomer,enthalpy above the lowest of these (kcal/mol)
O=C(Oc1cnco1)[C@@H]1CCC[C@@H]2CCNCC[C@H]21,29.8
CCCO[C@@H]1Cc2c(/C=N/O)c(CN)cc(OC)c21,96.1
CN(C)c1ccc([C@@](N)(O)[C@H]2CCOC2)c(C=O)c1,38.5
C#C[C@@]1(O)OC[C@@H](N)[C@H]2CC[C@@](C=C)(C(C)=O)N[C@@H]21,75.7
CC(C)(C)/C(=N/c1ccoc1C(=O)O)[C@@H]1CCNC1,36.1
CCCN(CCC)c1c(C)cc(C=O)cc1[N+](=O)[O-],91.5
O=C(NC(=O)c1ccc[nH]1)OC1CCCCCCC1,0.0
NCc1nocc1CC(=O)[C@@H]1C[C@H]2CCCC[C@H]2O1,53.7

C12H17F3N2S (±0.3 kcal/mol):

isomer,enthalpy above the lowest of these (kcal/mol)
FC(F)(F)[C@@H]1CCCC[C@@H](CNc2nccs2)C1,0.1
FC(F)(F)[C@@H]1CCCC[C@H](CNc2nccs2)C1,0.0

C5H9N3 (±0.4 kcal/mol):

isomer,enthalpy above the lowest of these (kcal/mol)
Cc1cc(CN)[nH]n1,15.8
CCNc1c[nH]cn1,10.7
N#CC/C=N/CCN,28.4
C=CCCCN=[N+]=[N-],61.6
C=CC[C@@H](C)N=[N+]=[N-],58.9
CC(C)c1ncn[nH]1,7.2
CN(C)c1ncc[nH]1,15.8
CC(C)c1nc[nH]n1,7.4
N#CC[C@@H]1N[C@H]1CN,37.3
NCN1C=CNC=C1,40.5
Cc1c[nH]c(CN)n1,2.9
CCc1c[nH]c(N)n1,0.0